## Reaction enthalpies from bond strengths (calculated, gas phase, 298.15 K, bond dissociation enthalpies in kcal/mol, from a machine-learned potential, ±0.6 kcal/mol)

COc1cccc(CCBr)c1 + CCl (chloromethane) → CCCBr + COc1cccc(Cl)c1; broken C-C in COc1cccc(CCBr)c1 100.8, C-Cl in CCl (chloromethane) 83.6; formed C-C in CCCBr 87.8, C-Cl in COc1cccc(Cl)c1 96.8; ΔH 184.4 - 184.6 = -0.2 kcal/mol

COc1cccc(CCC(C)(C)C)c1 + CCl (chloromethane) → CC(C)(C)C (neopentane) + COc1cccc(CCCl)c1; broken C-C in COc1cccc(CCC(C)(C)C)c1 86.4, C-Cl in CCl (chloromethane) 83.6; formed C-C in CC(C)(C)C (neopentane) 87.6, C-Cl in COc1cccc(CCCl)c1 85.4; ΔH 170.0 - 173.0 = -3.0 kcal/mol

COc1cccc(CCC(C)C)c1 + BrBr (bromine) → CC(C)Br + COc1cccc(CCBr)c1; broken C-C in COc1cccc(CCC(C)C)c1 88.0, Br-Br in BrBr (bromine) 46.0; formed C-Br in CC(C)Br 71.2, C-Br in COc1cccc(CCBr)c1 71.8; ΔH 134.0 - 143.0 = -9.0 kcal/mol

COc1cccc(CCC2CC2)c1 + OO (hydrogen peroxide) → COc1cccc(O)c1 + OCCC1CC1 ((2-hydroxyethyl)cyclopropane); broken C-C in COc1cccc(CCC2CC2)c1 102.9, O-O in OO (hydrogen peroxide) 50.1; formed C-O in COc1cccc(O)c1 111.5, C-O in OCCC1CC1 ((2-hydroxyethyl)cyclopropane) 94.6; ΔH 153.0 - 206.1 = -53.1 kcal/mol

COc1cccc(CCCl)c1 + Br (hydrogen bromide) → COc1cccc(CCBr)c1 + Cl (hydrogen chloride); broken C-Cl in COc1cccc(CCCl)c1 85.4, Br-H in Br (hydrogen bromide) 87.2; formed C-Br in COc1cccc(CCBr)c1 71.8, Cl-H in Cl (hydrogen chloride) 103.0; ΔH 172.6 - 174.8 = -2.2 kcal/mol